Computed bonds broken and formed (isolated molecules, 298.15 K, bond dissociation enthalpies in kcal/mol, ±0.5 kcal/mol):

O=[N+]([O-])C=CC1CO1 + ClCl → ClC1CO1 + O=[N+]([O-])C=CCl: ΔH -15.9 kcal/mol
  broken: C-C in O=[N+]([O-])C=CC1CO1 110.2, Cl-Cl in ClCl 57.8
  formed: C-Cl in ClC1CO1 89.2, C-Cl in O=[N+]([O-])C=CCl 94.7